# Calculated proton affinities (isolated molecules, 298.15 K, machine-learned potential, ±0.6 kcal/mol)

## Clc1ncc(C2CC2)cn1

ion formed	atom	proton affinity (kcal/mol)
Clc1ncc(C2CC2)c[nH+]1	N	213.5

## COC(=O)c1cc(C2CC2)nc([N+](=O)[O-])c1

ion formed	atom	proton affinity (kcal/mol)
COC(=O)c1cc(C2CC2)[nH+]c([N+](=O)[O-])c1	N	214.2
COC(=[OH+])c1cc(C2CC2)nc([N+](=O)[O-])c1	O	190.3
C[OH+]C(=O)c1cc(C2CC2)nc([N+](=O)[O-])c1	O	170.3

## FC(F)(F)c1cccnc1S

ion formed	atom	proton affinity (kcal/mol)
FC(F)(F)c1ccc[nH+]c1S	N	212.9
FC(F)(F)c1cccnc1[SH2+]	S	182.4

## CCCC(=O)c1cccc(C(C)(C)C)c1

ion formed	atom	proton affinity (kcal/mol)
CCCC(=[OH+])c1cccc(C(C)(C)C)c1	O	211.0